# Bonds broken and formed, computed (gas phase, 298.15 K, bond dissociation enthalpies in kJ/mol, from a machine-learned potential, ±2 kJ/mol)

CC(C)C1COC(OO)C1 + hydrogen bromide, Br → CC(C)Br + OOC1CCCO1; broken C-C in CC(C)C1COC(OO)C1 362.5, Br-H in hydrogen bromide, Br 364.7; formed C-Br in CC(C)Br 297.8, C-H in OOC1CCCO1 412.7; ΔH 727.2 - 710.5 = 16.7 kJ/mol